Conformers, calculated (isolated molecules, atoms numbered as in the SMILES, hydrogens last, machine-learned potential, ±0.1 kcal/mol)

CC(=O)CCC(=O)OC(=O)CCl:

conformer: shape | energy above the lowest (kcal/mol)
- 1: C1-C2-C4-C5 -177°; C2-C4-C5-C6 -60°; C4-C5-C6-O7 -36°; C5-C6-O8-C9 -166°; C6-O8-C9-O10 -144° | 0.00
- 2: C1-C2-C4-C5 -168°; C2-C4-C5-C6 68°; C4-C5-C6-O7 12°; C5-C6-O8-C9 -162°; C6-O8-C9-O10 -142° | 0.09
- 3: C1-C2-C4-C5 -171°; C2-C4-C5-C6 -55°; C4-C5-C6-O7 148°; C5-C6-O8-C9 166°; C6-O8-C9-O10 150° | 0.42
- 4: C1-C2-C4-C5 -175°; C2-C4-C5-C6 -54°; C4-C5-C6-O7 148°; C5-C6-O8-C9 165°; C6-O8-C9-O10 151° | 0.45
- 5: C1-C2-C4-C5 175°; C2-C4-C5-C6 -64°; C4-C5-C6-O7 -27°; C5-C6-O8-C9 35°; C6-O8-C9-O10 13° | 0.82

CC(=O)CCC(=O)OC(=O)CO:

- 1: C1-C2-C4-C5 -178°; C2-C4-C5-C6 64°; C4-C5-C6-O7 6°; C5-C6-O8-C9 155°; C6-O8-C9-O10 135°; hydrogen bond O12-H···O3 1.98 Å | 0.00
- 2: C1-C2-C4-C5 178°; C2-C4-C5-C6 -60°; C4-C5-C6-O7 -30°; C5-C6-O8-C9 -162°; C6-O8-C9-O10 -157°; hydrogen bond O12-H···O10 2.11 Å | 0.99
- 3: C1-C2-C4-C5 170°; C2-C4-C5-C6 -67°; C4-C5-C6-O7 -15°; C5-C6-O8-C9 155°; C6-O8-C9-O10 -33°; hydrogen bond O12-H···O10 2.14 Å | 1.16
- 4: C1-C2-C4-C5 173°; C2-C4-C5-C6 53°; C4-C5-C6-O7 -148°; C5-C6-O8-C9 -161°; C6-O8-C9-O10 -166°; hydrogen bond O12-H···O10 2.08 Å | 1.36
- 5: C1-C2-C4-C5 -180°; C2-C4-C5-C6 -173°; C4-C5-C6-O7 55°; C5-C6-O8-C9 59°; C6-O8-C9-O10 7°; hydrogen bond O12-H···O10 2.11 Å | 2.69